Calculated tautomers (gas phase, 298.15 K, ±1.5 kJ/mol)

{"tautomer_a": "NCc1ncc[nH]c1=O", "tautomer_b": "NCc1nccnc1O", "delta_h_a_to_b_kj_per_mol": -6.0, "delta_g_a_to_b_kj_per_mol": -0.9, "b_at_equilibrium": 59}
{"tautomer_a": "NCc1nn[nH]n1", "tautomer_b": "NCc1nnn[nH]1", "delta_h_a_to_b_kj_per_mol": -3.6, "delta_g_a_to_b_kj_per_mol": -2.6, "b_at_equilibrium": 74}
{"tautomer_a": "NCC1ON=CC1=O", "tautomer_b": "NCc1oncc1O", "delta_h_a_to_b_kj_per_mol": -26.7, "delta_g_a_to_b_kj_per_mol": -25.5, "b_at_equilibrium": ">99"}
{"tautomer_a": "NCn1ncc(=O)[nH]1", "tautomer_b": "NCn1ncc(O)n1", "delta_h_a_to_b_kj_per_mol": -44.3, "delta_g_a_to_b_kj_per_mol": -46.9, "b_at_equilibrium": ">99"}
{"tautomer_a": "N=C1CC=NN1CN", "tautomer_b": "NCn1nccc1N", "delta_h_a_to_b_kj_per_mol": -52.7, "delta_g_a_to_b_kj_per_mol": -51.1, "b_at_equilibrium": ">99"}
{"tautomer_a": "N=c1cc[nH]n1CN", "tautomer_b": "NCn1nccc1N", "delta_h_a_to_b_kj_per_mol": -79.4, "delta_g_a_to_b_kj_per_mol": -80.5, "b_at_equilibrium": ">99"}
{"tautomer_a": "N=c1[nH]nnn1CN", "tautomer_b": "NCn1nnnc1N", "delta_h_a_to_b_kj_per_mol": -43.1, "delta_g_a_to_b_kj_per_mol": -40.9, "b_at_equilibrium": ">99"}
{"tautomer_a": "N=c1nn[nH]n1CN", "tautomer_b": "NCn1nnnc1N", "delta_h_a_to_b_kj_per_mol": -115.6, "delta_g_a_to_b_kj_per_mol": -116.0, "b_at_equilibrium": ">99"}
{"tautomer_a": "NNC1C(=CO)C1C=O", "tautomer_b": "NNC1C(C=O)C1C=O", "delta_h_a_to_b_kj_per_mol": -86.5, "delta_g_a_to_b_kj_per_mol": -83.7, "b_at_equilibrium": ">99"}
{"tautomer_a": "NNC1C(=CO)C1=CO", "tautomer_b": "NNC1C(C=O)C1C=O", "delta_h_a_to_b_kj_per_mol": -150.5, "delta_g_a_to_b_kj_per_mol": -149.7, "b_at_equilibrium": ">99"}
{"tautomer_a": "NNC1SCOC1=CO", "tautomer_b": "NNC1SCOC1C=O", "delta_h_a_to_b_kj_per_mol": -24.7, "delta_g_a_to_b_kj_per_mol": -24.0, "b_at_equilibrium": ">99"}